# Calculated vibrations (gas phase, harmonic)

## C[Si](C)(C)[C@@H](Cl)CC#N, C6H12ClNSi

Vibrational wavenumbers, cm⁻¹: 22, 84, 120, 133, 141, 156, 161, 173, 197, 208, 218, 262, 288, 356, 372, 490, 591, 663, 685, 704, 708, 759, 770, 789, 867, 868, 876, 936, 958, 1070, 1161, 1211, 1292, 1295, 1303, 1310, 1346, 1456, 1457, 1461, 1468, 1470, 1477, 1485, 2297, 3030, 3031, 3031, 3059, 3076, 3107, 3108, 3109, 3110, 3122, 3128, 3128
Zero-point energy: 4.535 eV
Entropy at 298.15 K (vibrations below 60 cm^-1 counted as 60): 468.0 J/(mol K)
Rotational constants (GHz): 1.245, 0.981, 0.677

## C=CC/C=C\S[C@@H](C=C)c1ccc(F)cc1, C14H15FS

Vibrational wavenumbers, cm⁻¹: 5, 30, 34, 48, 73, 89, 122, 146, 158, 195, 208, 229, 267, 344, 372, 405, 418, 421, 453, 509, 529, 562, 585, 604, 615, 643, 729, 732, 766, 788, 826, 830, 846, 868, 907, 938, 949, 951, 953, 971, 974, 980, 1020, 1022, 1034, 1041, 1090, 1104, 1111, 1176, 1193, 1208, 1221, 1264, 1270, 1299, 1320, 1326, 1328, 1336, 1361, 1391, 1446, 1450, 1450, 1474, 1550, 1643, 1657, 1667, 1685, 1688, 3025, 3027, 3065, 3141, 3144, 3149, 3156, 3161, 3162, 3177, 3192, 3215, 3216, 3237, 3245
Zero-point energy: 6.770 eV
Entropy at 298.15 K (vibrations below 60 cm^-1 counted as 60): 543.2 J/(mol K)
Rotational constants (GHz): 0.509, 0.420, 0.268

## CCO[C@@H]1C[C@@H](C=O)C[C@@](N)([C@@H](O)c2ccc3c(c2)CNCO3)C1, C18H26N2O4

Vibrational wavenumbers, cm⁻¹: 23, 32, 37, 41, 56, 70, 90, 100, 122, 136, 156, 164, 183, 207, 217, 255, 290, 301, 312, 323, 337, 347, 350, 363, 382, 396, 418, 433, 446, 449, 473, 481, 513, 538, 584, 590, 605, 626, 666, 680, 736, 751, 762, 781, 798, 808, 831, 841, 845, 869, 881, 892, 917, 932, 939, 953, 962, 971, 974, 990, 1001, 1014, 1021, 1047, 1085, 1090, 1105, 1108, 1126, 1128, 1134, 1144, 1155, 1158, 1171, 1189, 1198, 1222, 1237, 1249, 1260, 1262, 1270, 1288, 1290, 1300, 1322, 1329, 1334, 1349, 1353, 1358, 1364, 1379, 1389, 1391, 1394, 1411, 1413, 1419, 1421, 1422, 1441, 1464, 1469, 1479, 1491, 1494, 1496, 1498, 1502, 1514, 1519, 1540, 1632, 1653, 1665, 1778, 2886, 3001, 3011, 3020, 3027, 3030, 3038, 3041, 3044, 3046, 3071, 3076, 3090, 3095, 3096, 3113, 3121, 3133, 3148, 3166, 3170, 3203, 3494, 3531, 3586, 3673
Zero-point energy: 11.721 eV
Entropy at 298.15 K (vibrations below 60 cm^-1 counted as 60): 657.3 J/(mol K)
Rotational constants (GHz): 0.435, 0.116, 0.105

## CCO[C@@H]1C[C@@H](C=O)C[C@](N)([C@H](O)c2ccc3c(c2)CNCO3)C1, C18H26N2O4

Vibrational wavenumbers, cm⁻¹: 23, 28, 36, 40, 56, 63, 79, 92, 110, 139, 162, 165, 212, 216, 230, 258, 283, 295, 304, 330, 333, 342, 347, 355, 382, 401, 423, 438, 446, 449, 472, 480, 530, 536, 566, 580, 592, 607, 635, 679, 723, 743, 755, 784, 794, 800, 828, 838, 850, 871, 886, 895, 914, 923, 932, 941, 963, 969, 978, 982, 1002, 1019, 1023, 1070, 1081, 1092, 1104, 1105, 1124, 1127, 1132, 1145, 1155, 1159, 1172, 1185, 1189, 1215, 1237, 1258, 1261, 1271, 1279, 1290, 1294, 1298, 1304, 1328, 1335, 1340, 1356, 1362, 1366, 1376, 1385, 1388, 1395, 1410, 1413, 1419, 1421, 1422, 1449, 1466, 1472, 1478, 1491, 1496, 1497, 1499, 1501, 1513, 1520, 1541, 1631, 1645, 1665, 1781, 2882, 2998, 3001, 3014, 3028, 3028, 3040, 3042, 3045, 3076, 3090, 3094, 3096, 3101, 3109, 3118, 3119, 3131, 3148, 3169, 3174, 3205, 3485, 3534, 3575, 3720
Zero-point energy: 11.720 eV
Entropy at 298.15 K (vibrations below 60 cm^-1 counted as 60): 658.8 J/(mol K)
Rotational constants (GHz): 0.421, 0.131, 0.115

## C=CC[Si](C)(C)c1c(F)cc([N+](=O)[O-])cc1Cl, C11H13ClFNO2Si

Vibrational wavenumbers, cm⁻¹: 25, 29, 44, 52, 78, 127, 134, 138, 144, 155, 180, 210, 218, 225, 237, 244, 261, 277, 320, 358, 382, 416, 437, 522, 531, 556, 580, 588, 608, 683, 699, 708, 725, 734, 760, 778, 788, 835, 855, 870, 889, 899, 911, 921, 948, 982, 1018, 1050, 1080, 1118, 1177, 1187, 1223, 1258, 1291, 1299, 1303, 1326, 1382, 1425, 1440, 1457, 1459, 1462, 1466, 1469, 1475, 1587, 1635, 1641, 1682, 3030, 3031, 3032, 3100, 3108, 3114, 3135, 3138, 3138, 3145, 3236, 3245, 3245
Zero-point energy: 5.992 eV
Entropy at 298.15 K (vibrations below 60 cm^-1 counted as 60): 584.5 J/(mol K)
Rotational constants (GHz): 0.585, 0.248, 0.222

## CC(C)[C@@H]1CC[C@@H](N[C@@H]2CCN2)c2nccnc21, C14H22N4

Vibrational wavenumbers, cm⁻¹: 23, 40, 68, 76, 82, 119, 150, 194, 210, 226, 233, 260, 262, 296, 304, 374, 391, 401, 414, 466, 471, 524, 537, 581, 591, 627, 634, 685, 726, 765, 805, 820, 825, 844, 870, 872, 909, 930, 934, 958, 974, 976, 980, 984, 996, 1024, 1033, 1052, 1069, 1085, 1099, 1128, 1143, 1158, 1166, 1185, 1191, 1199, 1211, 1216, 1229, 1239, 1260, 1267, 1274, 1289, 1300, 1327, 1335, 1345, 1352, 1371, 1374, 1376, 1379, 1400, 1408, 1418, 1423, 1435, 1487, 1490, 1492, 1496, 1502, 1508, 1513, 1516, 1531, 1543, 1586, 1609, 2975, 2996, 3019, 3023, 3028, 3030, 3035, 3040, 3063, 3090, 3090, 3098, 3101, 3103, 3106, 3110, 3110, 3156, 3175, 3193, 3515, 3523
Zero-point energy: 9.610 eV
Entropy at 298.15 K (vibrations below 60 cm^-1 counted as 60): 541.1 J/(mol K)
Rotational constants (GHz): 0.629, 0.289, 0.227